**Conformers, computed (gas phase, atoms numbered as in the SMILES, hydrogens last, ±0.1 kcal/mol)**

**CC(=O)Nc1c(/C=N\O)cccc1CO**

{"conformer": "1", "shape": "C1-C2-N4-C5 167°; C2-N4-C5-C6 -118°; C5-C6-C7-N8 58°; C7-N8-O9-H21 174°; C12-C13-C14-O15 76°; hydrogen bond O15-H···O3 1.93 Å", "relative_energy_kcal_per_mol": 0.00}
{"conformer": "2", "shape": "C1-C2-N4-C5 169°; C2-N4-C5-C6 60°; C5-C6-C7-N8 -158°; C7-N8-O9-H21 175°; C12-C13-C14-O15 121°; hydrogen bond N4-H···O15 2.10 Å", "relative_energy_kcal_per_mol": 0.89}
{"conformer": "3", "shape": "C1-C2-N4-C5 -7°; C2-N4-C5-C6 64°; C5-C6-C7-N8 -149°; C7-N8-O9-H21 177°; C12-C13-C14-O15 118°; hydrogen bond N4-H···O15 2.21 Å", "relative_energy_kcal_per_mol": 2.01}

**C=C[C@@H]1O[C@@H]1CF**

{"conformer": "1", "shape": "C1-C2-C3-O4 -6°; O4-C5-C6-F7 83°", "relative_energy_kcal_per_mol": 0.00}
{"conformer": "2", "shape": "C1-C2-C3-O4 -144°; O4-C5-C6-F7 89°", "relative_energy_kcal_per_mol": 0.01}
{"conformer": "3", "shape": "C1-C2-C3-O4 -141°; O4-C5-C6-F7 -49°", "relative_energy_kcal_per_mol": 1.20}
{"conformer": "4", "shape": "C1-C2-C3-O4 122°; O4-C5-C6-F7 -163°", "relative_energy_kcal_per_mol": 1.52}
{"conformer": "5", "shape": "C1-C2-C3-O4 -12°; O4-C5-C6-F7 -50°", "relative_energy_kcal_per_mol": 3.44}

**NC(=O)c1nc(C/C=N/O)[nH]c1B(O)O**

{"conformer": "1", "shape": "H16-N1-C2-O3 1°; N1-C2-C4-N5 0°; N5-C6-C7-C8 129°; C6-C7-C8-N9 107°; C8-N9-O10-H21 -178°; hydrogen bond O14-H···O3 1.72 Å", "relative_energy_kcal_per_mol": 0.00}
{"conformer": "2", "shape": "H16-N1-C2-O3 179°; N1-C2-C4-N5 0°; N5-C6-C7-C8 101°; C6-C7-C8-N9 -122°; C8-N9-O10-H21 -179°; hydrogen bond O15-H···O3 1.72 Å", "relative_energy_kcal_per_mol": 1.92}

**COC(=O)c1c(C(=O)OCC(F)(F)F)nnn1/C=N/OC(C)=O**

{"conformer": "1", "shape": "C1-O2-C3-O4 4°; O2-C3-C5-C6 -91°; C5-C6-C7-O8 -180°; C6-C7-O9-C10 180°; C7-O9-C10-C11 -180°", "relative_energy_kcal_per_mol": 0.00}
{"conformer": "2", "shape": "C1-O2-C3-O4 -4°; O2-C3-C5-C6 91°; C5-C6-C7-O8 -175°; C6-C7-O9-C10 -176°; C7-O9-C10-C11 113°", "relative_energy_kcal_per_mol": 0.05}
{"conformer": "3", "shape": "C1-O2-C3-O4 5°; O2-C3-C5-C6 79°; C5-C6-C7-O8 2°; C6-C7-O9-C10 -179°; C7-O9-C10-C11 176°", "relative_energy_kcal_per_mol": 1.74}